Binding of pairs of molecules (computed, isolated molecules, best geometry found, against the relaxed molecules far apart, machine-learned potential, ±0.004 eV):

pair: interaction energy (eV) | closest contact
- N with CC#N: -0.184 | N···H 2.61 Å
- O/C=C/CCl with S: -0.192 | H···S 2.47 Å
- CSC with Cl: -0.273 | S···H 2.22 Å